**Torsional profiles (computed, isolated molecules, the rest relaxed at each angle, atoms numbered as in the SMILES, hydrogens last, ±0.4 kJ/mol)**

FC(F)(F)OC=C=C[SiH3]:

C2-O5-C6-C7 angle (degrees): torsional energy (kJ/mol)
-150: 0
-120: 0
-90: 2
-60: 5
-30: 3
0: 0
30: 3
60: 5
90: 2
120: 0
150: 0
180: 1

C#C[C@@H]1C(=O)OC[C@@H]1c1cccs1:

C7-C8-C9-C10 angle (degrees): torsional energy (kJ/mol)
-150: 3
-120: 4
-90: 6
-60: 2
-30: 0
0: 1
30: 4
60: 9
90: 5
120: 1
150: 0
180: 3

O=Cc1cnc[nH]1:

O1-C2-C3-C4 angle (degrees): torsional energy (kJ/mol)
-150: 7
-120: 30
-90: 55
-60: 39
-30: 24
0: 18
30: 24
60: 39
90: 55
120: 30
150: 7
180: 0

C1=C[C@@H](c2cccs2)CC1:

C2-C3-C4-C5 angle (degrees): torsional energy (kJ/mol)
-150: 0
-120: 1
-90: 4
-60: 8
-30: 6
0: 2
30: 0
60: 4
90: 5
120: 7
150: 7
180: 4

O=c1ccoc(-c2ccc([N+](=O)[O-])cc2)c1:

C9-C10-N11-O12 angle (degrees): torsional energy (kJ/mol)
-150: 4
-120: 15
-90: 23
-60: 15
-30: 4
0: 0
30: 4
60: 15
90: 23
120: 15
150: 4
180: 0

O=CO:

O1-C2-O3-H5 angle (degrees): torsional energy (kJ/mol)
-150: 26
-120: 45
-90: 53
-60: 37
-30: 12
0: 0
30: 12
60: 37
90: 53
120: 45
150: 26
180: 18